Tautomers, computed (isolated molecules, 298.15 K, machine-learned potential, ±4 kJ/mol)

tautomer A: tautomer B | ΔH (A to B) (kJ/mol) | ΔG (A to B) (kJ/mol)
- COC(=O)SC1(N=c2cc(S(N)(=O)=O)cn[nH]2)NC1[N+](=O)[O-]: COC(=O)SC1(Nc2cc(S(N)(=O)=O)cnn2)NC1[N+](=O)[O-] | -12.2 | -15.9
- COC(=O)SC1(N=c2cc(S(N)(=O)=O)cn[nH]2)NC1=[N+]([O-])O: COC(=O)SC1(Nc2cc(S(N)(=O)=O)cnn2)NC1[N+](=O)[O-] | -137.2 | -139.2
- COC(=O)SC1(Nc2cc(S(N)(=O)=O)cnn2)NC1=[N+]([O-])O: COC(=O)SC1(Nc2cc(S(N)(=O)=O)cnn2)NC1[N+](=O)[O-] | -137.4 | -134.1